## Enthalpies of isomers (calculated, isolated molecules, 298.15 K, ±0.9 kJ/mol)

### C8H11FO2

| isomer | enthalpy above the lowest of these (kJ/mol) |
| --- | --- |
| CC(=O)C/C=C/[C@H](C=O)CF | 0 |
| CC(=O)C/C=C\[C@H](C=O)CF | 1 |

### C8H12NOP

| isomer | enthalpy above the lowest of these (kJ/mol) |
| --- | --- |
| C=C[C@H](O/C=C\C#N)P(C)C | 0 |
| C=C[C@H](O/C=C/C#N)P(C)C | 4 |

### C9H6N4

| isomer | enthalpy above the lowest of these (kJ/mol) |
| --- | --- |
| N#Cc1ccc(/C=C\N=[N+]=[N-])cc1 | 0 |
| N#Cc1ccc(/C=C/N=[N+]=[N-])cc1 | 0 |